# Conformers (computed, isolated molecules, atoms numbered as in the SMILES, hydrogens last, ±0.004 eV)

## C#Cc1ccc(NC(C)=O)cc1Cl

conformer,shape,relative energy (eV)
1,C5-C6-N7-C8 2°; C6-N7-C8-C9 177°,0.000
2,C5-C6-N7-C8 -138°; C6-N7-C8-C9 -2°,0.124

## C#Cc1ccc(NC[C@@H]2CC[C@H]3CCS[C@]3(C(F)(F)F)O2)cc1

conformer,shape,relative energy (eV)
1,C5-C6-N7-C8 163°; C6-N7-C8-C9 -178°; N7-C8-C9-C10 -179°; S15-C16-C17-F18 172°; C8 on C9 equatorial; C13 on C12 equatorial; S15 on C16 equatorial; C17 on C16 axial,0.000
2,C5-C6-N7-C8 -163°; C6-N7-C8-C9 -180°; N7-C8-C9-C10 66°; S15-C16-C17-F18 -67°; C8 on C9 equatorial; C13 on C12 equatorial; S15 on C16 equatorial; C17 on C16 axial,0.006
3,C5-C6-N7-C8 20°; C6-N7-C8-C9 -178°; N7-C8-C9-C10 67°; S15-C16-C17-F18 175°; C8 on C9 equatorial; C13 on C12 equatorial; S15 on C16 equatorial; C17 on C16 axial,0.006
4,C5-C6-N7-C8 -151°; C6-N7-C8-C9 68°; N7-C8-C9-C10 -177°; S15-C16-C17-F18 171°; C8 on C9 equatorial; C13 on C12 equatorial; S15 on C16 equatorial; C17 on C16 axial,0.009

## C#Cc1ccc(NNC[C@@H](O)S)c(C(C)=O)n1

conformer,shape,relative energy (eV)
1,C5-C6-N7-N8 -12°; C6-N7-N8-C9 130°; N7-N8-C9-C10 55°; N8-C9-C10-O11 50°; C9-C10-O11-H26 176°; hydrogen bond N7-H···O16 1.87 Å,0.000
2,C5-C6-N7-N8 16°; C6-N7-N8-C9 95°; N7-N8-C9-C10 -180°; N8-C9-C10-O11 -66°; C9-C10-O11-H26 161°; hydrogen bond N7-H···O16 1.88 Å,0.074
3,C5-C6-N7-N8 8°; C6-N7-N8-C9 -130°; N7-N8-C9-C10 175°; N8-C9-C10-O11 -56°; C9-C10-O11-H26 40°; hydrogen bond N7-H···O16 1.86 Å,0.116
4,C5-C6-N7-N8 28°; C6-N7-N8-C9 110°; N7-N8-C9-C10 -77°; N8-C9-C10-O11 67°; C9-C10-O11-H26 63°; hydrogen bond N7-H···O16 1.87 Å,0.134
5,C5-C6-N7-N8 21°; C6-N7-N8-C9 98°; N7-N8-C9-C10 -174°; N8-C9-C10-O11 55°; C9-C10-O11-H26 -36°; hydrogen bond N7-H···O16 1.86 Å,0.146

## C#Cc1ccc(OC(=O)c2nccc([Si](C)(C)C)n2)cc1

conformer,shape,relative energy (eV)
1,C5-C6-O7-C8 58°; C6-O7-C8-O9 0°; O7-C8-C10-N11 -21°; C13-C14-Si15-C16 1°,0.000
2,C5-C6-O7-C8 55°; C6-O7-C8-O9 4°; O7-C8-C10-N11 30°; C13-C14-Si15-C16 4°,0.001
3,C5-C6-O7-C8 130°; C6-O7-C8-O9 -1°; O7-C8-C10-N11 -2°; C13-C14-Si15-C16 -1°,0.003
4,C5-C6-O7-C8 -129°; C6-O7-C8-O9 -1°; O7-C8-C10-N11 152°; C13-C14-Si15-C16 -1°,0.003
5,C5-C6-O7-C8 -129°; C6-O7-C8-O9 1°; O7-C8-C10-N11 177°; C13-C14-Si15-C16 0°,0.006

## C#Cc1ccc(OC(F)(F)F)cc1N(C)C

conformer,shape,relative energy (eV)
1,C5-C6-O7-C8 -4°; C6-O7-C8-F9 -178°; C12-C13-N14-C15 13°,0.000
2,C5-C6-O7-C8 178°; C6-O7-C8-F9 -178°; C12-C13-N14-C15 14°,0.004

## C#Cc1ccc(OC(F)(F)F)nc1C(=O)N(CCO)c1nnno1

conformer,shape,relative energy (eV)
1,C5-C6-O7-C8 -170°; C6-O7-C8-F9 175°; N12-C13-C14-O15 132°; C13-C14-N16-C17 143°; C14-N16-C17-C18 -93°,0.000
2,C5-C6-O7-C8 -171°; C6-O7-C8-F9 -66°; N12-C13-C14-O15 130°; C13-C14-N16-C17 163°; C14-N16-C17-C18 95°; hydrogen bond O19-H···O15 2.20 Å,0.015
3,C5-C6-O7-C8 -175°; C6-O7-C8-F9 58°; N12-C13-C14-O15 129°; C13-C14-N16-C17 161°; C14-N16-C17-C18 -80°; hydrogen bond O19-H···N21 2.24 Å,0.037
4,C5-C6-O7-C8 -174°; C6-O7-C8-F9 58°; N12-C13-C14-O15 125°; C13-C14-N16-C17 164°; C14-N16-C17-C18 93°; hydrogen bond O19-H···O15 2.17 Å,0.045
5,C5-C6-O7-C8 -174°; C6-O7-C8-F9 177°; N12-C13-C14-O15 123°; C13-C14-N16-C17 160°; C14-N16-C17-C18 112°; hydrogen bond O19-H···N21 2.06 Å,0.100